## Calculated geometry (isolated molecules, Å, at the energy minimum)

24
C7H11N3O3
C 0.7387 0.0336 1.3255
N 1.2717 -0.8672 2.0560
C -1.1685 0.8966 -0.2048
H 0.2039 -2.0907 -0.5334
H -2.3299 -0.9617 0.0977
H 2.5081 -1.4637 -3.0629
H 1.0776 1.0374 1.5423
H -0.4749 2.9993 -0.2193
H 1.2268 -2.7024 2.3680
O 0.7695 -2.1449 1.7351
C -0.2538 -0.2209 0.2454
H -1.9665 -0.0296 1.6359
O 1.3146 0.4951 -1.8986
C -0.9981 2.2454 0.3628
N 0.1704 -1.1167 -0.7844
N -1.4230 2.5078 1.5350
H -1.3595 0.8798 -1.2674
H 1.5906 -2.7271 -2.2079
H 0.8490 -1.8312 -3.5368
H -1.4886 3.9041 2.7652
C -1.7164 -0.2348 0.6067
C 1.5310 -1.7538 -2.6911
O -1.1018 3.8246 1.8908
C 1.0293 -0.6790 -1.7600

Structure: CC(=O)N[C@]1(/C=N\O)C[C@H]1/C=N/O